# Geometry, calculated (isolated molecules, Å, at the energy minimum)

## COc1ccc(C(=O)/C=C\[C@@H](O)[SiH3])cc1, C11H14O3Si

29
C11H14O3Si
C 5.238 -0.596 -1.851
O 4.423 0.540 -1.625
C 3.168 0.322 -1.169
C 2.632 -0.940 -0.912
C 1.328 -1.044 -0.450
C 0.547 0.088 -0.224
C -0.848 -0.102 0.245
O -1.356 -1.220 0.201
C -1.555 1.063 0.812
C -2.875 1.180 1.052
C -4.012 0.264 0.767
O -3.890 -0.603 -0.342
Si -4.436 -0.743 2.333
C 1.100 1.347 -0.487
C 2.393 1.465 -0.959
H 5.395 -1.157 -0.929
H 6.187 -0.213 -2.209
H 4.800 -1.250 -2.606
H 3.214 -1.835 -1.068
H 0.895 -2.015 -0.256
H -0.930 1.890 1.118
H -3.179 2.084 1.571
H -4.884 0.890 0.562
H -3.053 -1.083 -0.228
H -5.717 -1.434 2.103
H -4.565 0.150 3.504
H -3.361 -1.721 2.572
H 0.513 2.243 -0.348
H 2.826 2.431 -1.177

Rotational constants (GHz): 1.932, 0.189, 0.181

## CC(C)(C)/N=C/C=C/Oc1ccccc1, C13H17NO

32
C13H17NO
C -4.286 -2.326 -0.658
C -2.805 -2.270 -0.306
C -2.595 -2.830 1.100
C -2.004 -3.075 -1.327
N -2.413 -0.849 -0.382
C -1.228 -0.534 -0.036
C -0.758 0.836 -0.110
C 0.485 1.143 0.272
O 0.929 2.427 0.281
C 2.290 2.628 0.284
C 3.176 1.765 -0.350
C 4.538 2.051 -0.317
C 5.007 3.188 0.327
C 4.103 4.052 0.940
C 2.744 3.776 0.923
H -4.864 -1.746 0.061
H -4.450 -1.901 -1.646
H -4.647 -3.355 -0.651
H -3.133 -2.226 1.830
H -1.542 -2.848 1.377
H -2.971 -3.852 1.153
H -2.345 -4.110 -1.344
H -0.941 -3.070 -1.087
H -2.132 -2.651 -2.323
H -0.500 -1.270 0.326
H -1.436 1.594 -0.475
H 1.184 0.400 0.640
H 2.810 0.898 -0.881
H 5.231 1.382 -0.809
H 6.065 3.404 0.347
H 4.459 4.942 1.440
H 2.026 4.429 1.399

Rotational constants (GHz): 2.064, 0.175, 0.169

## C=C[C@@H](O)/C=C/C(=O)OC(F)(F)F, C7H7F3O3

20
C7H7F3O3
C 0.426 1.293 -3.689
C 0.573 0.440 -2.678
C -0.571 -0.035 -1.826
O -0.685 -1.448 -1.862
C -0.372 0.387 -0.407
C -0.233 -0.459 0.614
C -0.029 0.082 1.966
O 0.035 1.227 2.296
O 0.085 -0.975 2.863
C 0.279 -0.677 4.183
F 1.404 -0.012 4.384
F -0.725 0.020 4.690
F 0.353 -1.831 4.824
H -0.545 1.696 -3.944
H 1.269 1.614 -4.282
H 1.545 0.034 -2.422
H -1.493 0.434 -2.191
H -0.716 -1.715 -2.783
H -0.328 1.453 -0.223
H -0.271 -1.529 0.486

Rotational constants (GHz): 2.243, 0.281, 0.268

## C[Si](C)(C)CSC(=O)CC(=O)O, C7H14O3SSi

26
C7H14O3SSi
C 1.409 -0.154 1.081
Si 1.206 -1.264 -0.399
C 2.802 -1.394 -1.356
C 0.609 -2.951 0.126
C -0.085 -0.531 -1.573
S -1.690 -0.286 -0.783
C -1.533 1.366 -0.251
O -0.547 2.055 -0.451
C -2.754 1.893 0.467
C -2.464 2.765 1.686
O -3.209 2.791 2.624
O -1.370 3.527 1.622
H 2.159 -0.563 1.759
H 1.725 0.847 0.787
H 0.476 -0.061 1.640
H 3.582 -1.853 -0.747
H 2.681 -2.004 -2.253
H 3.157 -0.410 -1.664
H 0.469 -3.610 -0.733
H 1.329 -3.425 0.794
H -0.341 -2.883 0.657
H -0.268 -1.197 -2.418
H 0.229 0.438 -1.962
H -3.289 2.524 -0.248
H -3.421 1.092 0.772
H -0.866 3.288 0.822

Rotational constants (GHz): 1.338, 0.344, 0.327

## C=C(CO/C=C\C(=O)O)OC, C7H10O4

21
C7H10O4
C -0.074 1.048 -2.126
C -0.720 0.382 -1.165
C -1.459 1.053 -0.052
O -0.924 0.657 1.215
C 0.301 1.184 1.492
C 1.250 0.503 2.140
C 1.204 -0.923 2.546
O 2.097 -1.424 3.178
O 0.142 -1.647 2.158
O -0.797 -0.959 -1.016
C -0.044 -1.739 -1.930
H -0.081 2.126 -2.107
H 0.451 0.559 -2.930
H -1.407 2.138 -0.158
H -2.498 0.734 -0.031
H 0.443 2.213 1.180
H 2.161 1.018 2.398
H -0.471 -1.082 1.664
H -0.178 -2.771 -1.627
H -0.408 -1.599 -2.949
H 1.012 -1.472 -1.880

Rotational constants (GHz): 1.726, 0.708, 0.597

## Cc1cccc2cc(C3CC3)[nH]c12, C12H13N

26
C12H13N
C -0.072 -2.475 2.170
C 0.663 -2.055 0.932
C 1.585 -2.867 0.291
C 2.270 -2.448 -0.864
C 2.051 -1.199 -1.414
C 1.122 -0.350 -0.797
C 0.640 0.973 -1.069
C -0.284 1.280 -0.107
C -1.115 2.479 0.089
C -1.391 3.381 -1.077
C -2.495 2.525 -0.530
N -0.392 0.211 0.762
C 0.451 -0.799 0.358
H 0.127 -1.791 2.998
H -1.151 -2.489 2.006
H 0.232 -3.472 2.479
H 1.784 -3.851 0.695
H 2.980 -3.121 -1.325
H 2.584 -0.885 -2.301
H 0.950 1.624 -1.868
H -1.015 2.961 1.053
H -0.969 3.099 -2.029
H -1.429 4.442 -0.887
H -2.792 1.666 -1.112
H -3.285 3.004 0.029
H -1.050 0.157 1.516

Rotational constants (GHz): 1.832, 0.506, 0.410